Calculated tautomers (isolated molecules, 298.15 K, ±1.4 kJ/mol):

tautomer A: tautomer B, ΔH (A to B) (kJ/mol), ΔG (A to B) (kJ/mol)
- CSCNC=CO: CSCNCC=O, -30.0, -31.1